## Computed conformers (gas phase, atoms numbered as in the SMILES, hydrogens last, ±0.4 kJ/mol)

### CC(C)(C)[C@@](C)(NO)c1occ(OC(F)(F)F)c1S(N)(=O)=O

conformer,shape,energy above the lowest (kJ/mol)
1,C1-C2-C5-C6 -48°; C2-C5-N7-O8 -159°; C5-N7-O8-H36 -111°; C2-C5-C9-O10 79°; C11-C12-O13-C14 84°; hydrogen bond O8-H···O22 1.81 Å,0.0
2,C1-C2-C5-C6 70°; C2-C5-N7-O8 -161°; C5-N7-O8-H36 -118°; C2-C5-C9-O10 84°; C11-C12-O13-C14 86°; hydrogen bond O8-H···O21 1.88 Å,7.9
3,C1-C2-C5-C6 70°; C2-C5-N7-O8 175°; C5-N7-O8-H36 126°; C2-C5-C9-O10 89°; C11-C12-O13-C14 -1°; hydrogen bond N7-H···O21 1.94 Å,8.3
4,C1-C2-C5-C6 -169°; C2-C5-N7-O8 -161°; C5-N7-O8-H36 -110°; C2-C5-C9-O10 87°; C11-C12-O13-C14 81°,12.2
5,C1-C2-C5-C6 -167°; C2-C5-N7-O8 178°; C5-N7-O8-H36 117°; C2-C5-C9-O10 -88°; C11-C12-O13-C14 -61°,14.8

### CC(C)(C)[C@@H](C1CCCCC1)C1CCCC1

conformer,shape,energy above the lowest (kJ/mol)
1,C1-C2-C5-C6 -177°; C2-C5-C6-C7 97°; C2-C5-C12-C13 -62°; C5 on C6 equatorial,0.0
2,C1-C2-C5-C6 -49°; C2-C5-C6-C7 93°; C2-C5-C12-C13 84°; C5 on C6 equatorial,1.9
3,C1-C2-C5-C6 50°; C2-C5-C6-C7 -93°; C2-C5-C12-C13 148°; C5 on C6 equatorial,3.0
4,C1-C2-C5-C6 151°; C2-C5-C6-C7 91°; C2-C5-C12-C13 171°; C5 on C6 equatorial,5.5
5,C1-C2-C5-C6 35°; C2-C5-C6-C7 -73°; C2-C5-C12-C13 -175°; C5 on C6 equatorial,7.9

### CC(C)(C)/C(CC(C)(C)c1cscn1)=N/c1ccccc1

conformer,shape,energy above the lowest (kJ/mol)
1,C1-C2-C5-C6 21°; C2-C5-C6-C7 86°; C5-C6-C7-C8 156°; C6-C7-C10-C11 124°; C5-N15-C16-C17 -71°,0.0
2,C1-C2-C5-C6 82°; C2-C5-C6-C7 104°; C5-C6-C7-C8 136°; C6-C7-C10-C11 127°; C5-N15-C16-C17 111°,2.6
3,C1-C2-C5-C6 13°; C2-C5-C6-C7 90°; C5-C6-C7-C8 166°; C6-C7-C10-C11 107°; C5-N15-C16-C17 116°,5.8
4,C1-C2-C5-C6 -107°; C2-C5-C6-C7 86°; C5-C6-C7-C8 40°; C6-C7-C10-C11 -78°; C5-N15-C16-C17 -72°,9.0

### CC(C)(C)/C(CC(C)(C)c1cscn1)=N\c1ccccc1

conformer,shape,energy above the lowest (kJ/mol)
1,C1-C2-C5-C6 157°; C2-C5-C6-C7 158°; C5-C6-C7-C8 -168°; C6-C7-C10-C11 131°; C5-N15-C16-C17 104°,0.0
2,C1-C2-C5-C6 36°; C2-C5-C6-C7 159°; C5-C6-C7-C8 -167°; C6-C7-C10-C11 133°; C5-N15-C16-C17 -82°,0.0
3,C1-C2-C5-C6 -153°; C2-C5-C6-C7 -167°; C5-C6-C7-C8 -66°; C6-C7-C10-C11 -120°; C5-N15-C16-C17 85°,11.7